# Bond dissociation enthalpy by substituent (calculated, gas phase, 298.15 K, from a machine-learned potential, ±0.6 kcal/mol)

substituent	molecule	product	bond dissociation enthalpy (kcal/mol)
carboxy	CC(=O)Oc1cccc(C(=O)O)c1	CC(=O)Oc1[c]ccc(C(=O)O)c1 + [H]	113.7
cyclopropyl	CC(=O)Oc1cccc(C2CC2)c1	CC(=O)Oc1[c]ccc(C2CC2)c1 + [H]	114.3
formyl	CC(=O)Oc1cccc(C=O)c1	CC(=O)Oc1[c]ccc(C=O)c1 + [H]	113.7
hydroxy	CC(=O)Oc1cccc(O)c1	CC(=O)Oc1[c]ccc(O)c1 + [H]	114.6
carbamoyl	CC(=O)Oc1cccc(C(N)=O)c1	CC(=O)Oc1[c]ccc(C(N)=O)c1 + [H]	114.3
aminomethyl	CC(=O)Oc1cccc(CN)c1	CC(=O)Oc1[c]ccc(CN)c1 + [H]	114.1
acetyl	CC(=O)Oc1cccc(C(C)=O)c1	CC(=O)Oc1[c]ccc(C(C)=O)c1 + [H]	113.8
methoxycarbonyl	COC(=O)c1cccc(OC(C)=O)c1	COC(=O)c1cc[c]c(OC(C)=O)c1 + [H]	113.8
benzyl	CC(=O)Oc1cccc(Cc2ccccc2)c1	CC(=O)Oc1[c]ccc(Cc2ccccc2)c1 + [H]	114.4
chloro	CC(=O)Oc1cccc(Cl)c1	CC(=O)Oc1[c]ccc(Cl)c1 + [H]	114.1
methylthio	CSc1cccc(OC(C)=O)c1	CSc1cc[c]c(OC(C)=O)c1 + [H]	114.3
ethyl	CCc1cccc(OC(C)=O)c1	CCc1cc[c]c(OC(C)=O)c1 + [H]	114.2